**Bond strengths of NCC(CN)c1ccc([N+](=O)[O-])cc1, calculated (gas phase, 298.15 K, some bonds left out, ±0.6 kcal/mol)**

{"bond": "C-C", "radicals_formed": "[CH2]N + NC[CH]c1ccc([N+](=O)[O-])cc1", "bond_dissociation_enthalpy_kcal_per_mol": 70.2}
{"bond": "C-N", "radicals_formed": "[NH2] + [CH2]C(CN)c1ccc([N+](=O)[O-])cc1", "bond_dissociation_enthalpy_kcal_per_mol": 85.6}
{"bond": "C-H", "radicals_formed": "NC[C](CN)c1ccc([N+](=O)[O-])cc1 + [H]", "bond_dissociation_enthalpy_kcal_per_mol": 88.0}
{"bond": "C-H", "radicals_formed": "N[CH]C(CN)c1ccc([N+](=O)[O-])cc1 + [H]", "bond_dissociation_enthalpy_kcal_per_mol": 90.5}
{"bond": "N-H", "radicals_formed": "[NH]CC(CN)c1ccc([N+](=O)[O-])cc1 + [H]", "bond_dissociation_enthalpy_kcal_per_mol": 100.1}
{"bond": "C-C", "radicals_formed": "NC[CH]CN + O=[N+]([O-])c1cc[c]cc1", "bond_dissociation_enthalpy_kcal_per_mol": 103.7}
{"bond": "C-H", "radicals_formed": "NCC(CN)c1[c]cc([N+](=O)[O-])cc1 + [H]", "bond_dissociation_enthalpy_kcal_per_mol": 112.7}
{"bond": "C-H", "radicals_formed": "NCC(CN)c1c[c]c([N+](=O)[O-])cc1 + [H]", "bond_dissociation_enthalpy_kcal_per_mol": 115.0}